Computed effects of one substituent (gas phase, 298.15 K, machine-learned potential, ±2 kJ/mol):

**Bond dissociation enthalpy**

substituent	molecule	product	bond dissociation enthalpy (kJ/mol)
isopropyl	CC#CC(CC(C)C)OC(C)=O	CC#CC(CC(C)C)O[C]=O + [CH3]	392
H	CC#CC(C)OC(C)=O	CC#CC(C)O[C]=O + [CH3]	392
4-aminophenyl	CC#CC(Cc1ccc(N)cc1)OC(C)=O	CC#CC(Cc1ccc(N)cc1)O[C]=O + [CH3]	393
2-furyl	CC#CC(Cc1ccco1)OC(C)=O	CC#CC(Cc1ccco1)O[C]=O + [CH3]	394
difluoromethyl	CC#CC(CC(F)F)OC(C)=O	CC#CC(CC(F)F)O[C]=O + [CH3]	394
4-fluorophenyl	CC#CC(Cc1ccc(F)cc1)OC(C)=O	CC#CC(Cc1ccc(F)cc1)O[C]=O + [CH3]	395
methylthio	CC#CC(CSC)OC(C)=O	CC#CC(CSC)O[C]=O + [CH3]	397

**Proton affinity**

substituent	molecule	product	proton affinity (kJ/mol)
H	N=CCc1cccs1	[NH2+]=CCc1cccs1	929
4-nitrophenyl	N=C(Cc1cccs1)c1ccc([N+](=O)[O-])cc1	[NH2+]=C(Cc1cccs1)c1ccc([N+](=O)[O-])cc1	931
methoxy	COC(=N)Cc1cccs1	COC(=[NH2+])Cc1cccs1	947
vinyl	C=CC(=N)Cc1cccs1	C=CC(=[NH2+])Cc1cccs1	958
carboxymethyl	N=C(CC(=O)O)Cc1cccs1	[NH2+]=C(CC(=O)O)Cc1cccs1	963
cyclobutyl	N=C(Cc1cccs1)C1CCC1	[NH2+]=C(Cc1cccs1)C1CCC1	973
2-furyl	N=C(Cc1cccs1)c1ccco1	[NH2+]=C(Cc1cccs1)c1ccco1	981
acetamido	CC(=O)NC(=N)Cc1cccs1	CC(=O)NC(=[NH2+])Cc1cccs1	986
amino	N=C(N)Cc1cccs1	NC(=[NH2+])Cc1cccs1	988